Computed bond strengths (isolated molecules, 298.15 K, ±0.6 kcal/mol)

[SiH3]CC=Cc1ccccc1

bond: radicals formed | bond dissociation enthalpy (kcal/mol)
C-C: [CH]=CC[SiH3] + [c]1ccccc1 | 116.7
C-H: [SiH3]CC=Cc1cc[c]cc1 + [H] | 113.0
C-H: [SiH3]CC=Cc1c[c]ccc1 + [H] | 112.5
C-H: [SiH3]CC=Cc1[c]cccc1 + [H] | 111.9
C-H: [SiH3]C[C]=Cc1ccccc1 + [H] | 106.8
C-H: [SiH3]CC=[C]c1ccccc1 + [H] | 104.2
C-C: [CH2][SiH3] + [CH]=Cc1ccccc1 | 99.2
Si-H: [SiH2]CC=Cc1ccccc1 + [H] | 91.9
C-H: [SiH3][CH]C=Cc1ccccc1 + [H] | 80.7
C-Si: [SiH3] + [CH2]C=Cc1ccccc1 | 67.8

COc1ccc(F)cc1Cc1ccccc1

C-F: COc1cc[c]cc1Cc1ccccc1 + [F] | 126.5
C-H: COc1c[c]c(F)cc1Cc1ccccc1 + [H] | 115.2
C-H: COc1ccc(F)[c]c1Cc1ccccc1 + [H] | 115.1
C-H: COc1ccc(F)cc1Cc1cc[c]cc1 + [H] | 112.9
C-H: COc1ccc(F)cc1Cc1[c]cccc1 + [H] | 112.7
C-H: COc1[c]cc(F)cc1Cc1ccccc1 + [H] | 112.6
C-H: COc1ccc(F)cc1Cc1c[c]ccc1 + [H] | 112.6
C-O: C[O] + Fc1cc[c]c(Cc2ccccc2)c1 | 102.1
C-H: [CH2]Oc1ccc(F)cc1Cc1ccccc1 + [H] | 97.6
C-C: COc1[c]cc(F)cc1 + [CH2]c1ccccc1 | 91.6
C-C: [CH2]c1cc(F)ccc1OC + [c]1ccccc1 | 90.4
C-H: COc1ccc(F)cc1[CH]c1ccccc1 + [H] | 83.3
C-O: [CH3] + [O]c1ccc(F)cc1Cc1ccccc1 | 61.6

N#CC(NC1CO1)C(=O)O

O-H: N#CC(NC1CO1)C([O])=O + [H] | 113.0
C-O: N#CC([C]=O)NC1CO1 + [OH] | 110.7
C-H: N#CC(NC1[CH]O1)C(=O)O + [H] | 102.3
C-H: N#CC(N[C]1CO1)C(=O)O + [H] | 102.0
N-H: N#CC([N]C1CO1)C(=O)O + [H] | 99.8
C-N: N#CC([NH])C(=O)O + [CH]1CO1 | 96.0
C-C: [C]#N + O=C(O)[CH]NC1CO1 | 94.8
C-H: N#C[C](NC1CO1)C(=O)O + [H] | 74.1
C-C: N#C[CH]NC1CO1 + O=[C]O | 72.3
C-N: N#C[CH]C(=O)O + [NH]C1CO1 | 70.2

Brc1ccc2cccc(-c3ccccc3)c2c1

C-C: Brc1ccc2ccc[c]c2c1 + [c]1ccccc1 | 117.0
C-H: Brc1[c]c2c(-c3ccccc3)cccc2cc1 + [H] | 114.5
C-H: Brc1[c]cc2cccc(-c3ccccc3)c2c1 + [H] | 113.6
C-H: Brc1ccc2[c]ccc(-c3ccccc3)c2c1 + [H] | 113.3
C-H: Brc1ccc2cccc(-c3[c]cccc3)c2c1 + [H] | 113.2
C-H: Brc1c[c]c2cccc(-c3ccccc3)c2c1 + [H] | 113.1
C-H: Brc1ccc2cccc(-c3cc[c]cc3)c2c1 + [H] | 112.9
C-H: Brc1ccc2c[c]cc(-c3ccccc3)c2c1 + [H] | 112.9
C-H: Brc1ccc2cc[c]c(-c3ccccc3)c2c1 + [H] | 112.5
C-H: Brc1ccc2cccc(-c3c[c]ccc3)c2c1 + [H] | 112.0
C-Br: [Br] + [c]1ccc2cccc(-c3ccccc3)c2c1 | 81.8